Enthalpies of isomers of C14H16O, computed (gas phase, 298.15 K, from a machine-learned potential, ±0.2 kcal/mol):

isomer: ΔH relative to the lowest isomer listed (kcal/mol)
- O=C1[C@H](c2ccccc2)CC[C@H]1C1CC1: 0.0
- O=C1[C@@H](C2CC2)CC[C@H]1c1ccccc1: 0.1